Acidities of CS(=O)(=O)c1cnc(N)nc1 (calculated, gas phase, 298.15 K, ±0.02 eV)

| ion formed | atom | deprotonation enthalpy (eV) |
| --- | --- | --- |
| CS(=O)(=O)c1cnc([NH-])nc1 | N | 14.891 |
| [CH2-]S(=O)(=O)c1cnc(N)nc1 | C | 15.606 |